Geometry, calculated (isolated molecules, Å, at the energy minimum):

**C=C(CO/C=C\C#CC)c1ccc(C#N)cc1, C15H13NO**

Rotational constants (GHz): 0.996, 0.279, 0.249

30
C=C(CO/C=C\C#CC)c1ccc(C#N)cc1 C15H13NO
C 0.28 0.67 0.84
C -1.13 0.07 -2.47
H -0.98 -4.23 -0.74
C -0.86 -1.16 -1.73
H -1.83 0.83 1.23
N -0.24 5.55 -1.42
H -2.05 3.08 0.24
C 0.01 3.21 -0.33
C 1.25 2.56 -0.33
H -0.36 0.81 -2.27
H 0.48 -4.68 0.99
C -0.36 -1.08 2.45
C -0.39 -3.39 -0.41
C 1.37 1.31 0.24
C -0.13 4.50 -0.93
H -1.11 -0.44 2.88
C -0.61 -2.16 -1.10
C 0.46 -3.67 0.59
O 1.36 -2.91 1.25
C 0.41 -0.67 1.44
H -0.24 -2.08 2.86
C 1.50 -1.55 0.87
C -1.09 2.58 0.25
H 2.11 3.05 -0.78
H 2.34 0.82 0.23
H -2.09 0.49 -2.18
H 1.54 -1.46 -0.21
H 2.47 -1.25 1.27
H -1.15 -0.13 -3.54
C -0.96 1.33 0.82

**CCC(=O)C(=O)CC(C)=O, C7H10O3**

Rotational constants (GHz): 2.223, 0.844, 0.731

20
CCC(=O)C(=O)CC(C)=O C7H10O3
C 1.55 0.04 2.99
H -1.31 0.16 2.49
O 0.25 -1.31 -0.72
O -2.28 0.78 0.22
C -0.49 -0.36 -0.86
H 1.84 -1.00 2.87
H 2.45 0.66 3.05
H -1.82 0.33 -2.33
C -1.26 0.16 0.36
H 1.10 -0.25 -3.13
O 1.07 1.29 1.02
H -0.17 0.26 -4.24
H -0.54 -1.27 1.79
C -0.65 -0.19 1.70
C 0.03 -0.28 -3.32
C -0.74 0.34 -2.16
H 0.99 0.12 3.92
H -0.48 1.39 -2.01
C 0.71 0.47 1.83
H -0.25 -1.32 -3.46

**CS(=O)(=O)[C@@H]1N[C@@H]1C(F)F, C4H7F2NO2S**

Rotational constants (GHz): 2.143, 0.810, 0.707

17
CS(=O)(=O)[C@@H]1N[C@@H]1C(F)F C4H7F2NO2S
H -1.85 0.42 -0.77
H 0.56 -1.10 -1.50
H 0.22 0.48 2.07
O 0.80 1.15 -1.33
S 0.14 1.49 -0.10
C 0.55 -1.23 0.68
H 2.20 -0.22 0.04
N 1.78 -0.49 0.93
H -2.09 1.53 0.62
H 0.30 -1.95 1.45
C 0.50 0.20 1.06
F -1.12 -1.91 -0.80
C -1.60 1.38 -0.34
F 0.80 -2.96 -0.84
H -1.85 2.20 -1.02
O 0.43 2.73 0.55
C 0.23 -1.74 -0.69

**CS(=O)(=O)[C@@H]1N[C@H]1C(F)F, C4H7F2NO2S**

Rotational constants (GHz): 2.527, 0.625, 0.576

17
CS(=O)(=O)[C@@H]1N[C@H]1C(F)F C4H7F2NO2S
H 1.68 -2.91 1.22
C 1.04 -2.05 1.41
H 0.23 0.83 1.18
O 0.50 -1.82 -1.12
H -1.33 2.65 0.17
C -0.67 0.87 -0.87
H -1.57 -0.88 -0.39
C -0.03 0.25 0.31
N -1.45 0.04 0.04
F -1.99 2.59 -1.70
S 1.10 -1.07 -0.05
C -1.00 2.33 -0.82
H 0.01 -2.37 1.59
F 0.07 3.06 -1.19
O 2.41 -0.52 -0.18
H 1.42 -1.47 2.24
H -0.42 0.48 -1.85